Bond lengths and angles, computed (isolated molecules, atoms numbered as in the SMILES, hydrogens last):

**NCc1nncn1CC/C=N\c1cccc(/C=N/O)c1**

bond     length (Å)
N1-C2    1.466
C2-C3    1.488
C3:N4    1.311
N4:N5    1.381
N5:C6    1.306
C6:N7    1.361
N7-C8    1.454
C8-C9    1.529
C9-C10   1.503
C10=N11  1.271
N11-C12  1.416
C12:C13  1.391
C13:C14  1.393
C14:C15  1.386
C15:C16  1.399
C16-C17  1.466
C17=N18  1.278
N18-O19  1.398
C16:C20  1.395
N7:C3    1.366
C20:C12  1.394
N1-H21   1.011
N1-H22   1.012
C2-H23   1.092
C2-H24   1.092
C6-H25   1.077
C8-H26   1.087
C8-H27   1.090
C9-H28   1.093
C9-H29   1.088
C10-H30  1.090
C13-H31  1.081
C14-H32  1.081
C15-H33  1.080
C17-H34  1.087
O19-H35  0.960
C20-H36  1.083

angle        value (degrees)
N1-C2-C3     110.6
C2-C3-N4     124.4
C2-C3-N7     125.3
N4-C3-N7     110.3
C3-N4-N5     107.6
N4-N5-C6     106.6
N5-C6-N7     111.3
C6-N7-C8     127.3
C6-N7-C3     104.2
C8-N7-C3     128.5
N7-C8-C9     112.4
C8-C9-C10    111.7
C9-C10-N11   127.9
C10-N11-C12  119.0

**NCc1nncs1**

bond    length (Å)
N1-C2   1.458
C2-C3   1.495
C3:N4   1.299
N4:N5   1.372
N5:C6   1.299
C6:S7   1.716
S7:C3   1.725
N1-H8   1.010
N1-H9   1.011
C2-H10  1.090
C2-H11  1.092
C6-H12  1.078

angle     value (degrees)
N1-C2-C3  110.1
C2-C3-N4  123.6
C2-C3-S7  122.1
N4-C3-S7  114.2
C3-N4-N5  112.7
N4-N5-C6  111.7
N5-C6-S7  115.1
C6-S7-C3  86.3

**NCc1nnncc1/C=N/c1ccc2c(c1)CN(CO)[C@@H](S)C2**

bond     length (Å)
N1-C2    1.465
C2-C3    1.503
C3:N4    1.340
N4:N5    1.320
N5:N6    1.325
N6:C7    1.332
C7:C8    1.388
C8-C9    1.468
C9=N10   1.276
N10-C11  1.410
C11:C12  1.399
C12:C13  1.386
C13:C14  1.396
C14:C15  1.396
C15:C16  1.393
C15-C17  1.504
C17-N18  1.457
N18-C19  1.448
C19-O20  1.404
N18-C21  1.442
C21-S22  1.854
C21-C23  1.520
C8:C3    1.391
C16:C11  1.391
C23-C14  1.505
N1-H24   1.012
N1-H25   1.011
C2-H26   1.091
C2-H27   1.091
C7-H28   1.081
C9-H29   1.089
C12-H30  1.082
C13-H31  1.083
C16-H32  1.083
C17-H33  1.088
C17-H34  1.102
C19-H35  1.094
C19-H36  1.095
O20-H37  0.961
C21-H38  1.089
S22-H39  1.339
C23-H40  1.093
C23-H41  1.089

angle        value (degrees)
N1-C2-C3     109.7
C2-C3-N4     115.4
C2-C3-C8     123.6
N4-C3-C8     121.0
C3-N4-N5     120.8
N4-N5-N6     121.3
N5-N6-C7     119.4
N6-C7-C8     122.7
C7-C8-C9     122.0
C7-C8-C3     114.8
C9-C8-C3     123.2
C8-C9-N10    119.8
C9-N10-C11   118.2
N10-C11-C12  122.9

**NCc1nnncc1/C=N\c1ccc2c(c1)CN(CO)[C@@H](S)C2**

bond     length (Å)
N1-C2    1.464
C2-C3    1.502
C3:N4    1.338
N4:N5    1.322
N5:N6    1.321
N6:C7    1.334
C7:C8    1.386
C8-C9    1.485
C9=N10   1.275
N10-C11  1.413
C11:C12  1.396
C12:C13  1.385
C13:C14  1.395
C14:C15  1.395
C15:C16  1.394
C15-C17  1.505
C17-N18  1.455
N18-C19  1.442
C19-O20  1.415
N18-C21  1.437
C21-S22  1.863
C21-C23  1.520
C8:C3    1.392
C16:C11  1.389
C23-C14  1.504
N1-H24   1.012
N1-H25   1.011
C2-H26   1.091
C2-H27   1.092
C7-H28   1.081
C9-H29   1.086
C12-H30  1.082
C13-H31  1.083
C16-H32  1.083
C17-H33  1.092
C17-H34  1.098
C19-H35  1.093
C19-H36  1.088
O20-H37  0.964
C21-H38  1.090
S22-H39  1.340
C23-H40  1.093
C23-H41  1.089

angle        value (degrees)
N1-C2-C3     108.9
C2-C3-N4     115.8
C2-C3-C8     122.9
N4-C3-C8     121.3
C3-N4-N5     120.6
N4-N5-N6     121.2
N5-N6-C7     119.5
N6-C7-C8     122.7
C7-C8-C9     123.4
C7-C8-C3     114.5
C9-C8-C3     122.0
C8-C9-N10    127.3
C9-N10-C11   120.3
N10-C11-C12  121.4

**NCc1nnon1**

bond    length (Å)
N1-C2   1.454
C2-C3   1.493
C3:N4   1.385
N4:N5   1.253
N5:O6   1.391
O6:N7   1.359
N7:C3   1.297
N1-H8   1.011
N1-H9   1.011
C2-H10  1.087
C2-H11  1.089

angle     value (degrees)
N1-C2-C3  114.2
C2-C3-N4  122.8
C2-C3-N7  126.0
N4-C3-N7  111.1
C3-N4-N5  107.6
N4-N5-O6  108.1
N5-O6-N7  108.5
O6-N7-C3  104.7

**NCc1nnsc1C(=O)Nc1ccnnc1**

bond     length (Å)
N1-C2    1.471
C2-C3    1.498
C3:N4    1.366
N4:N5    1.292
N5:S6    1.664
S6:C7    1.691
C7-C8    1.489
C8=O9    1.218
C8-N10   1.362
N10-C11  1.393
C11:C12  1.382
C12:C13  1.394
C13:N14  1.328
N14:N15  1.337
N15:C16  1.322
C7:C3    1.380
C16:C11  1.404
N1-H17   1.013
N1-H18   1.013
C2-H19   1.090
C2-H20   1.091
N10-H21  1.026
C12-H22  1.076
C13-H23  1.081
C16-H24  1.083

angle       value (degrees)
N1-C2-C3    110.6
C2-C3-N4    117.8
C2-C3-C7    128.9
N4-C3-C7    113.3
C3-N4-N5    113.9
N4-N5-S6    111.9
N5-S6-C7    93.2
S6-C7-C8    119.4
S6-C7-C3    107.6
C8-C7-C3    133.0
C7-C8-O9    120.2
C7-C8-N10   114.5
O9-C8-N10   125.3
C8-N10-C11  125.9